Calculated bond lengths and angles (isolated molecules, atoms numbered as in the SMILES, hydrogens last)

C=Cc1cc([C@H](N(C)C)n2ccc(C(=O)SC)n2)cnc1SC:

bond: length (Å)
C1=C2: 1.336
C2-C3: 1.468
C3:C4: 1.387
C4:C5: 1.394
C5-C6: 1.513
C6-N7: 1.437
N7-C8: 1.460
N7-C9: 1.452
C6-N10: 1.473
N10:C11: 1.359
C11:C12: 1.375
C12:C13: 1.408
C13-C14: 1.474
C14=O15: 1.211
C14-S16: 1.769
S16-C17: 1.799
C13:N18: 1.334
C5:C19: 1.387
C19:N20: 1.339
N20:C21: 1.327
C21-S22: 1.761
S22-C23: 1.796
C21:C3: 1.413
N18:N10: 1.335

angle: value (degrees)
C1-C2-C3: 124.4
C2-C3-C4: 121.9
C2-C3-C21: 121.3
C4-C3-C21: 116.8
C3-C4-C5: 120.6
C4-C5-C6: 119.5
C4-C5-C19: 117.5
C6-C5-C19: 122.9
C5-C6-N7: 112.5
C5-C6-N10: 111.3
N7-C6-N10: 114.4
C6-N7-C8: 116.1
C6-N7-C9: 112.0
C8-N7-C9: 111.0

C=Cc1cc([C@H](O)c2cnnc(F)c2NO)n[nH]1:

bond: length (Å)
C1=C2: 1.335
C2-C3: 1.453
C3:C4: 1.385
C4:C5: 1.403
C5-C6: 1.510
C6-O7: 1.410
C6-C8: 1.517
C8:C9: 1.405
C9:N10: 1.320
N10:N11: 1.345
N11:C12: 1.292
C12-F13: 1.340
C12:C14: 1.412
C14-N15: 1.378
N15-O16: 1.398
C5:N17: 1.336
N17:N18: 1.341
N18:C3: 1.354
C14:C8: 1.389

angle: value (degrees)
C1-C2-C3: 124.1
C2-C3-C4: 133.2
C2-C3-N18: 121.2
C4-C3-N18: 105.5
C3-C4-C5: 105.5
C4-C5-C6: 127.2
C4-C5-N17: 110.9
C6-C5-N17: 121.9
C5-C6-O7: 113.1
C5-C6-C8: 111.9
O7-C6-C8: 114.4
C6-C8-C9: 117.1
C6-C8-C14: 127.4
C9-C8-C14: 115.4

C=Cc1cc([C@H](O)c2nn[nH]n2)nc(C(=O)O)c1[C@H](C)CCCl:

bond: length (Å)
C1=C2: 1.336
C2-C3: 1.476
C3:C4: 1.390
C4:C5: 1.387
C5-C6: 1.521
C6-O7: 1.395
C6-C8: 1.504
C8:N9: 1.353
N9:N10: 1.310
N10:N11: 1.316
N11:N12: 1.323
C5:N13: 1.322
N13:C14: 1.346
C14-C15: 1.519
C15=O16: 1.203
C15-O17: 1.334
C14:C18: 1.401
C18-C19: 1.520
C19-C20: 1.532
C19-C21: 1.534
C21-C22: 1.514
C22-Cl23: 1.787
C18:C3: 1.417
N12:C8: 1.324

angle: value (degrees)
C1-C2-C3: 122.8
C2-C3-C4: 117.6
C2-C3-C18: 123.4
C4-C3-C18: 119.0
C3-C4-C5: 120.1
C4-C5-C6: 120.9
C4-C5-N13: 121.8
C6-C5-N13: 117.3
C5-C6-O7: 112.8
C5-C6-C8: 108.5
O7-C6-C8: 112.1
C6-C8-N9: 123.1
C6-C8-N12: 124.3
N9-C8-N12: 112.6

C=Cc1cc(C)c(OCC(=O)c2cn(C)nc2C)nc1NN:

bond: length (Å)
C1=C2: 1.341
C2-C3: 1.463
C3:C4: 1.399
C4:C5: 1.385
C5-C6: 1.498
C5:C7: 1.396
C7-O8: 1.355
O8-C9: 1.424
C9-C10: 1.524
C10=O11: 1.217
C10-C12: 1.466
C12:C13: 1.385
C13:N14: 1.338
N14-C15: 1.444
N14:N16: 1.351
N16:C17: 1.330
C17-C18: 1.492
C7:N19: 1.317
N19:C20: 1.334
C20-N21: 1.383
N21-N22: 1.414
C20:C3: 1.409
C17:C12: 1.421

angle: value (degrees)
C1-C2-C3: 129.0
C2-C3-C4: 118.6
C2-C3-C20: 125.6
C4-C3-C20: 115.9
C3-C4-C5: 123.0
C4-C5-C6: 123.8
C4-C5-C7: 114.6
C6-C5-C7: 121.6
C5-C7-O8: 117.4
C5-C7-N19: 124.9
O8-C7-N19: 117.7
C7-O8-C9: 115.7
O8-C9-C10: 114.3
C9-C10-O11: 119.3

C=Cc1cc(C)c[nH]1:

bond: length (Å)
C1=C2: 1.339
C2-C3: 1.446
C3:C4: 1.381
C4:C5: 1.421
C5-C6: 1.494
C5:C7: 1.375
C7:N8: 1.370
N8:C3: 1.370

angle: value (degrees)
C1-C2-C3: 126.4
C2-C3-C4: 129.2
C2-C3-N8: 123.8
C4-C3-N8: 107.0
C3-C4-C5: 108.3
C4-C5-C6: 127.1
C4-C5-C7: 106.4
C6-C5-C7: 126.5
C5-C7-N8: 108.5
C7-N8-C3: 109.8

C=Cc1cc(C)cc(/C=C/c2cnnc3nnccc23)c1C=C:

bond: length (Å)
C1=C2: 1.336
C2-C3: 1.474
C3:C4: 1.392
C4:C5: 1.394
C5-C6: 1.502
C5:C7: 1.387
C7:C8: 1.401
C8-C9: 1.466
C9=C10: 1.344
C10-C11: 1.460
C11:C12: 1.378
C12:N13: 1.360
N13:N14: 1.298
N14:C15: 1.364
C15:N16: 1.368
N16:N17: 1.294
N17:C18: 1.367
C18:C19: 1.366
C19:C20: 1.408
C8:C21: 1.407
C21-C22: 1.475
C22=C23: 1.336
C21:C3: 1.410
C20:C11: 1.418
C20:C15: 1.405

angle: value (degrees)
C1-C2-C3: 124.3
C2-C3-C4: 119.9
C2-C3-C21: 120.3
C4-C3-C21: 119.8
C3-C4-C5: 121.7
C4-C5-C6: 120.6
C4-C5-C7: 118.1
C6-C5-C7: 121.2
C5-C7-C8: 121.9
C7-C8-C9: 119.2
C7-C8-C21: 119.5
C9-C8-C21: 121.2
C8-C9-C10: 124.5
C9-C10-C11: 123.7